# Proton affinities (calculated, isolated molecules, 298.15 K, ±0.02 eV)

## NCc1ccnc(S)n1

ion formed: atom | proton affinity (eV)
NCc1ccnc(S)[nH+]1: N | 9.760
[NH3+]Cc1ccnc(S)n1: N | 9.603
NCc1cc[nH+]c(S)n1: N | 9.540
NCc1ccnc([SH2+])n1: S | 8.144

## CC(=O)OC1COC(CN)C1

CC(=O)OC1COC(C[NH3+])C1: N | 9.857
CC(=[OH+])OC1COC(CN)C1: O | 9.047

## O=Cc1ccnc(Br)n1

O=Cc1ccnc(Br)[nH+]1: N | 8.910
O=Cc1cc[nH+]c(Br)n1: N | 8.855
[OH+]=Cc1ccnc(Br)n1: O | 8.132